Electron affinities of radicals, computed (isolated molecules, 298.15 K, from a machine-learned potential, ±0.02 eV)

radical	anion	electron affinity (eV)
[CH2]C(=O)SCC1CC1	[CH2-]C(=O)SCC1CC1	2.185